**Computed tautomers (gas phase, 298.15 K, from a machine-learned potential, ±0.8 kcal/mol)**

tautomer A,tautomer B,ΔH (A to B) (kcal/mol),ΔG (A to B) (kcal/mol),B at equilibrium (%)
OC(CC(O)(O)C1CC1)=C1CCCC2CCCNC12,O=C(CC(O)(O)C1CC1)C1CCCC2CCCNC21,-13.8,-13.4,>99
OC(=CC(O)(O)C1CC1)C1CCCC2CCCNC21,O=C(CC(O)(O)C1CC1)C1CCCC2CCCNC21,-15.5,-15.4,>99
O=C(CC(O)c1nc[nH]n1)c1ccccc1,O=C(CC(O)c1ncn[nH]1)c1ccccc1,-4.6,-4.8,>99
O=C(CC(O)c1nnc[nH]1)c1ccccc1,O=C(CC(O)c1ncn[nH]1)c1ccccc1,-5.5,-5.4,>99
OC(=CC(O)c1nnc[nH]1)c1ccccc1,O=C(CC(O)c1ncn[nH]1)c1ccccc1,-17.8,-18.0,>99
OC(=CC(O)c1ncn[nH]1)c1ccccc1,O=C(CC(O)c1ncn[nH]1)c1ccccc1,-12.3,-12.6,>99
OC(=CC1CCC2CCC2C1)c1ccnnn1,O=C(CC1CCC2CCC2C1)c1ccnnn1,-4.7,-4.7,>99
OC(CC1CCC2CCCCC2C1)=C1CCCCC1,O=C(CC1CCC2CCCCC2C1)C1CCCCC1,-12.5,-12.1,>99
OC(=CC1CCC2CCCCC2C1)C1CCCCC1,O=C(CC1CCC2CCCCC2C1)C1CCCCC1,-17.4,-16.9,>99
OC(=CC1CCCCC(CC2CCCCN2)SC1)c1ccco1,O=C(CC1CCCCC(CC2CCCCN2)SC1)c1ccco1,-15.3,-14.9,>99
OC(=CC1CCCCC1)C1COC2COC21,O=C(CC1CCCCC1)C1COC2COC21,-13.3,-13.3,>99
OC(CC1CCCCC1)=C1COC2COC12,O=C(CC1CCCCC1)C1COC2COC21,-11.8,-11.4,>99
OC(=CC1CCCOC1)C1C=CC=C2CSCN=C21,O=C(CC1CCCOC1)c1cccc2c1NCSC2,-36.2,-36.0,>99
OC(=CC1CCCOC1)c1cccc2c1NCSC2,O=C(CC1CCCOC1)c1cccc2c1NCSC2,-13.8,-13.9,>99
O=C(CC1CCCOC1)C1C=CC=C2CSCN=C21,O=C(CC1CCCOC1)c1cccc2c1NCSC2,-29.3,-28.6,>99